Computed positions (Å), displacements from the relaxed shape (Å), forces (kJ/mol/Å, ±0.9) and work on the way back, half of force times distance (kJ/mol), distorted molecules. Atoms in the order of the SMILES, hydrogens last

**CN(C)c1cnco1**

atom	x (Å)	y (Å)	z (Å)	dx (Å)	dy (Å)	dz (Å)	Fx (kJ/mol/Å)	Fy (kJ/mol/Å)	Fz (kJ/mol/Å)	work (kJ/mol)
C1	0.376	0.946	1.521	0.018	-0.033	-0.034	-152.3	161.3	252.8	8.3
N2	-0.198	0.813	0.255	0.032	0.007	0.014	-111.7	-48.6	-149.7	3.0
C3	0.359	1.694	-0.747	0.015	0.004	0.019	-65.5	-21.7	-104.7	1.5
C4	-0.316	-0.503	-0.120	-0.001	0.015	0.009	23.8	-108.8	37.0	0.7
C5	-0.026	-1.704	0.504	0.035	-0.003	0.017	-21.4	122.0	-30.2	0.8
N6	-0.391	-2.733	-0.338	0.051	0.006	0.029	-61.1	-3.5	-92.6	2.9
C7	-0.877	-2.134	-1.389	-0.005	0.010	0.030	4.5	-149.9	-66.3	1.8
O8	-0.861	-0.800	-1.337	-0.027	-0.017	0.026	14.2	106.4	31.5	0.7
H9	0.280	2.034	1.813	-0.004	0.007	-0.020	25.9	-106.6	-16.8	0.3
H10	-0.243	0.379	2.285	-0.047	-0.008	0.004	95.4	44.8	-82.8	2.6
H11	1.404	0.684	1.541	-0.009	0.006	-0.043	110.5	-48.3	26.0	1.2
H12	-0.198	1.569	-1.713	-0.010	-0.001	-0.008	64.8	2.5	86.4	0.7
H13	0.226	2.717	-0.433	-0.002	-0.001	-0.003	2.5	27.2	16.5	0.0
H14	1.419	1.483	-0.883	0.010	-0.005	0.047	22.1	8.1	-23.2	0.5
H15	0.360	-1.857	1.496	0.010	0.027	0.035	7.0	-7.8	-11.2	0.3
H16	-1.240	-2.549	-2.360	0.003	0.025	-0.029	41.3	22.8	127.3	1.5

Sum of the work: 26.7 kJ/mol. Energy above the relaxed shape: 26.6 kJ/mol

**N#C/C=C/F**

atom	x (Å)	y (Å)	z (Å)	dx (Å)	dy (Å)	dz (Å)	Fx (kJ/mol/Å)	Fy (kJ/mol/Å)	Fz (kJ/mol/Å)	work (kJ/mol)
N1	-2.463	0.601	-0.375	-0.008	0.029	-0.002	226.3	-121.1	48.4	2.7
C2	-1.413	0.116	-0.123	0.004	-0.019	-0.020	-221.1	151.1	-41.3	1.5
C3	-0.126	-0.373	0.246	0.025	0.048	0.007	-302.0	-339.9	141.5	11.4
C4	0.955	0.204	-0.117	-0.013	-0.009	-0.013	258.0	258.9	-132.1	2.0
F5	2.130	-0.301	0.208	-0.026	-0.011	0.002	45.3	-18.1	7.7	0.5
H6	-0.112	-1.380	0.787	0.008	-0.024	0.011	12.4	160.4	-72.0	2.3
H7	1.043	1.163	-0.677	0.025	0.014	-0.038	-18.9	-91.4	47.9	1.8

Sum of the work: 22.1 kJ/mol. Energy above the relaxed shape: 21.9 kJ/mol